Enthalpies of homolysis of Cc1ccc(C=CC=CN)cc1 (computed, isolated molecules, 298.15 K, machine-learned potential, ±0.5 kcal/mol):

| bond | radicals formed | enthalpy of homolysis (kcal/mol) |
| --- | --- | --- |
| N-H | Cc1ccc(C=CC=C[NH])cc1 + [H] | 78.1 |
| C-H | [CH2]c1ccc(C=CC=CN)cc1 + [H] | 86.9 |
| C-H | Cc1ccc(C=[C]C=CN)cc1 + [H] | 99.0 |
| C-H | Cc1ccc(C=C[C]=CN)cc1 + [H] | 100.9 |
| C-N | [CH]=CC=Cc1ccc(C)cc1 + [NH2] | 103.2 |
| C-C | [CH3] + NC=CC=Cc1cc[c]cc1 | 103.3 |
| C-H | Cc1ccc([C]=CC=CN)cc1 + [H] | 105.9 |
| C-H | Cc1ccc(C=CC=[C]N)cc1 + [H] | 107.2 |
| C-H | Cc1c[c]c(C=CC=CN)cc1 + [H] | 111.6 |
| C-H | Cc1[c]cc(C=CC=CN)cc1 + [H] | 112.1 |
| C-C | Cc1cc[c]cc1 + [CH]=CC=CN | 118.2 |
| C-C | [CH]=Cc1ccc(C)cc1 + [CH]=CN | 118.8 |